Computed positions (Å), a relaxed molecule. Atoms in the order of the SMILES, hydrogens last

CC(=O)[C@@H](O)CC(=O)CC(F)(F)F:

Angles: C1–C2–O3 123°, C1–C2–C4 117°, O3–C2–C4 120°, C2–C4–O5 111°, C2–C4–C6 110°, O5–C4–C6 113°, C4–C6–C7 111°, C6–C7–O8 121°, C6–C7–C9 119°, O8–C7–C9 120°, C7–C9–C10 114°, C9–C10–F11 111°, C9–C10–F12 112°, C9–C10–F13 111°, F11–C10–F12 107°, F11–C10–F13 108°, F12–C10–F13 107°

22
CC(=O)[C@@H](O)CC(=O)CC(F)(F)F
C 2.272 1.185 -2.165
C 1.044 0.596 -1.541
O -0.056 1.099 -1.650
C 1.228 -0.693 -0.733
O 2.386 -0.634 0.071
C -0.039 -1.005 0.052
C -0.392 0.140 0.970
O 0.472 0.781 1.533
C -1.848 0.509 1.167
C -2.667 -0.590 1.793
F -2.126 -1.009 2.942
F -2.779 -1.662 0.997
F -3.904 -0.167 2.062
H 2.851 0.416 -2.674
H 1.990 1.976 -2.854
H 2.912 1.586 -1.379
H 1.404 -1.494 -1.456
H 2.165 -0.049 0.806
H 0.134 -1.893 0.665
H -0.863 -1.218 -0.623
H -1.899 1.378 1.817
H -2.285 0.747 0.197